Reaction thermochemistry, computed (isolated molecules, 298.15 K, ±0.04 eV)

reaction: reaction enthalpy (eV); Gibbs energy of reaction (eV)
- COc1ccc(-c2ccc(C(C)=O)cc2)cc1 + chlorine (ClCl) -> CC(=O)c1ccc(-c2ccc(OCCl)cc2)cc1 + hydrogen chloride (Cl): -1.301; -1.263
- COc1ccc(-c2ccc(C(C)=O)cc2)cc1 + chlorine (ClCl) -> COc1ccc(-c2ccc(C(=O)CCl)cc2)cc1 + hydrogen chloride (Cl): -1.051; -1.011